Calculated reaction thermochemistry (isolated molecules, 298.15 K, ±3 kJ/mol)

| reaction | type | reaction enthalpy (kJ/mol) |
| --- | --- | --- |
| CC(=O)NC(C)CCS(C)(=O)=O + C ⇌ CC(=O)NC(C)C + CCS(C)(=O)=O | exchange of groups with methane | 18.3 |
| CC(=O)NC(C)CCS(C)(=O)=O + ClCl ⇌ CC(=O)NC(C)(Cl)CCS(C)(=O)=O + Cl | chlorination of a saturated carbon | -124.5 |
| CC(=O)NC(C)CCS(C)(=O)=O + ClCl ⇌ CC(=O)NC(C)CC(Cl)S(C)(=O)=O + Cl | chlorination of a saturated carbon | -108.2 |
| CC(=O)NC(C)CCS(C)(=O)=O + C ⇌ CC + CC(CCS(C)(=O)=O)NC=O | exchange of groups with methane | 38.7 |
| CC(=O)NC(C)CC[N+](=O)[O-] + C ⇌ CC(=O)NC(C)C + CC[N+](=O)[O-] | exchange of groups with methane | 15.2 |
| CC(=O)NC(C)CC[N+](=O)[O-] + O ⇌ CC(=O)O + CC(N)CC[N+](=O)[O-] | hydrolysis of the C(=O)-N bond | 21.1 |
| CC(=O)NC(C)CC[N+](=O)[O-] + ClCl ⇌ CC(=O)NC(CCl)CC[N+](=O)[O-] + Cl | chlorination of a saturated carbon | -116.1 |
| CC(=O)NC(C)CC[N+](=O)[O-] + C ⇌ CCC[N+](=O)[O-] + CCNC(C)=O | exchange of groups with methane | 25.2 |
| CC(=O)NCCC(C)Br + ClCl ⇌ CC(=O)NCCC(C)(Cl)Br + Cl | chlorination of a saturated carbon | -110.8 |
| CC(=O)NCCC(C)Br + O ⇌ CC(=O)O + CC(Br)CCN | hydrolysis of the C(=O)-N bond | 28.2 |
| CC(=O)NCCC(C)Br ⇌ CC=CCNC(C)=O + Br | loss of hydrogen bromide | 80.9 |
| CC(=O)NCCC(C)Br + ClCl ⇌ CC(=O)NC(Cl)CC(C)Br + Cl | chlorination of a saturated carbon | -123.5 |
| CC(=O)NCCC(C)C + ClCl ⇌ CC(=O)NC(Cl)CC(C)C + Cl | chlorination of a saturated carbon | -133.1 |
| CC(=O)NCCC(C)C + C ⇌ CCC + CCCNC(C)=O | exchange of groups with methane | 19.0 |
| CC(=O)NCCC(C)C + C ⇌ CC + CCCCNC(C)=O | exchange of groups with methane | 18.7 |
| CC(=O)NCCC(C)C + O ⇌ CC(=O)O + CC(C)CCN | hydrolysis of the C(=O)-N bond | 28.4 |